Reaction thermochemistry (computed, gas phase, 298.15 K, ±0.4 to 0.9 kcal/mol)

| reaction | type | ΔH (kcal/mol) |
| --- | --- | --- |
| CC(O)C(O)F = CC(O)=CF + O | loss of water | 17.5 |
| CC(O)C(O)F = CC(=O)C(O)F + [H][H] | loss of hydrogen from the alcohol | 18.7 |
| CS(=O)CCC(Br)c1ccc(F)cc1 + ClCl = CS(=O)CCC(Cl)(Br)c1ccc(F)cc1 + Cl | chlorination of a saturated carbon | -24.8 |
| CS(=O)CCC(Br)c1ccc(F)cc1 + ClCl = CS(=O)CCC(Br)c1ccc(F)c(Cl)c1 + Cl | chlorination of the aromatic ring | -26.7 |
| CS(=O)(=O)C1CCC(=O)C(C2CC2)C1 + O = CS(=O)(=O)C1CCC(O)(O)C(C2CC2)C1 | hydration of the carbonyl group | -9.1 |
| CS(=O)(=O)C1CCC(=O)C(C2CC2)C1 + NO = CS(=O)(=O)C1CCC(=NO)C(C2CC2)C1 + O | oxime formation | -11.3 |
| CN(C)c1cccc2cc(S)[nH]c12 + ClCl = CN(CCl)c1cccc2cc(S)[nH]c12 + Cl | chlorination of a saturated carbon | -32.9 |
| CN(C)c1cccc2cc(S)[nH]c12 + O[N+](=O)[O-] = CN(C)c1cc([N+](=O)[O-])cc2cc(S)[nH]c12 + O | nitration of the aromatic ring with nitric acid | -32.7 |
| C=CC(CC(=O)O)S(C)=O + Cl = CS(=O)C(CCCl)CC(=O)O | addition of hydrogen chloride to the C=C bond | -13.5 |
| C=CC(CC(=O)O)S(C)=O + C=CC=C = CS(=O)C(CC(=O)O)C1CC=CCC1 | Diels-Alder reaction with 1,3-butadiene | -39.0 |